**Geometry and vibrations of CC(C)(C)[C@H](N)[C@]12CC[C@H]1[C@@H](/C(=N/O)C(N)=O)CC2, C14H25N3O2, computed (gas phase, Å, at the energy minimum)**

Vibrational wavenumbers, cm⁻¹: 27, 42, 45, 64, 84, 116, 129, 161, 192, 228, 234, 238, 248, 263, 272, 292, 302, 307, 314, 329, 358, 374, 386, 391, 400, 422, 426, 451, 485, 502, 541, 559, 580, 604, 643, 671, 713, 745, 759, 772, 816, 825, 857, 881, 890, 917, 933, 948, 954, 960, 967, 977, 988, 993, 1005, 1038, 1044, 1059, 1060, 1108, 1112, 1137, 1143, 1155, 1185, 1206, 1219, 1234, 1239, 1243, 1254, 1270, 1278, 1290, 1307, 1324, 1330, 1340, 1362, 1367, 1374, 1380, 1396, 1400, 1405, 1422, 1431, 1474, 1484, 1491, 1493, 1495, 1501, 1511, 1516, 1520, 1530, 1626, 1658, 1683, 1756, 2913, 3023, 3028, 3029, 3039, 3042, 3051, 3053, 3073, 3077, 3095, 3100, 3101, 3107, 3110, 3112, 3118, 3124, 3133, 3140, 3510, 3579, 3590, 3716, 3846
Zero-point energy: 1017.7 kJ/mol
Entropy at 298.15 K (vibrations below 60 cm^-1 counted as 60): 594.7 J/(mol K)
Rotational constants (GHz): 0.872, 0.192, 0.181

44
CC(C)(C)[C@H](N)[C@]12CC[C@H]1[C@@H](/C(=N/O)C(N)=O)CC2 C14H25N3O2
H 3.66 3.52 0.82
H 4.10 1.90 0.34
N 2.33 -0.08 -0.17
H -3.65 -4.51 -2.59
H -2.48 -0.69 1.23
C -1.49 -0.47 1.61
N -1.85 -3.33 0.75
H 2.54 1.90 -1.74
H 1.41 4.31 0.86
C -0.78 -1.68 -0.59
H 2.10 -1.04 0.08
H 1.00 2.75 -1.61
C -0.35 -1.00 0.70
C -1.65 -2.89 -0.44
H 1.63 0.71 1.68
H 0.11 -2.00 -1.14
C 1.49 0.84 0.59
H -1.76 1.66 0.97
H -0.89 1.59 -1.34
C -1.01 0.97 1.36
H -0.55 1.42 2.24
H 1.00 3.12 2.09
O -1.43 -3.43 -2.72
H 3.31 0.04 0.07
H -1.44 -0.81 2.64
H 0.42 0.50 -1.80
H -2.69 -4.65 1.74
H 2.50 3.61 -1.30
C 1.95 2.30 0.31
C -2.14 -3.51 -1.74
H 0.41 -1.56 1.26
H -2.40 -0.30 -0.99
C 2.00 2.65 -1.18
C -0.44 0.62 -1.14
H 0.01 3.26 0.63
O -2.67 -4.48 0.80
N -3.38 -4.04 -1.74
C -1.41 -0.53 -1.39
C 3.36 2.48 0.89
H -1.52 -0.78 -2.44
C 1.03 3.30 1.02
C 0.03 0.48 0.32
H 3.39 2.18 1.94
H -3.79 -4.33 -0.87